**Electron affinities of radicals (computed, isolated molecules, 298.15 K, machine-learned potential, ±0.5 kcal/mol)**

| radical | anion | electron affinity (kcal/mol) |
| --- | --- | --- |
| N#C[CH]NS(=O)(=O)CC(F)(F)F | N#C[CH-]NS(=O)(=O)CC(F)(F)F | 56.6 |
| N#CCNS(=O)(=O)[CH]C(F)(F)F | N#CCNS(=O)(=O)[CH-]C(F)(F)F | 79.5 |
| N#CC[N]S(=O)(=O)CC(F)(F)F | N#CC[N-]S(=O)(=O)CC(F)(F)F | 93.7 |